# Computed electron affinities of radicals (gas phase, 298.15 K, machine-learned potential, ±2 kJ/mol)

radical                   anion                      electron affinity (kJ/mol)
COCC([NH])CN(C)C          COCC([NH-])CN(C)C          94
C=Cc1cc([NH])no1          C=Cc1cc([NH-])no1          194
COc1ccc(C([CH]C=O)CS)cc1  COc1ccc(C([CH-]C=O)CS)cc1  215
NCC(C[S])c1cccs1          NCC(C[S-])c1cccs1          228
COc1ccc(C(C[S])CC=O)cc1   COc1ccc(C(C[S-])CC=O)cc1   236
O=CC1=N[N]C=C1            O=Cc1cc[n-]n1              361